**Bond dissociation enthalpies (calculated, gas phase, 298.15 K, some bonds left out, ±0.6 kcal/mol)**

**CC(C)(C)c1cccc(NCC(=O)O)c1**

bond	radicals formed	bond dissociation enthalpy (kcal/mol)
C-C	[CH3] (methyl radical) + C[C](C)c1cccc(NCC(=O)O)c1	76.0
C-C	C[C](C)C (tert-butyl radical) + O=C(O)CNc1c[c]ccc1	98.1
C-N	CC(C)(C)c1c[c]ccc1 + [NH]CC(=O)O	100.6
C-N	CC(C)(C)c1cccc([NH])c1 + [CH2]C(=O)O	68.8
C-C	[CH2]Nc1cccc(C(C)(C)C)c1 + O=[C]O	83.7
C-O	CC(C)(C)c1cccc(NC[C]=O)c1 + [OH] (hydroxyl radical)	109.7
C-H	[CH2]C(C)(C)c1cccc(NCC(=O)O)c1 + [H] (hydrogen atom)	102.4
C-H	CC(C)(C)c1[c]ccc(NCC(=O)O)c1 + [H] (hydrogen atom)	112.4
C-H	CC(C)(C)c1c[c]cc(NCC(=O)O)c1 + [H] (hydrogen atom)	112.2
C-H	CC(C)(C)c1cc[c]c(NCC(=O)O)c1 + [H] (hydrogen atom)	113.1
N-H	CC(C)(C)c1cccc([N]CC(=O)O)c1 + [H] (hydrogen atom)	87.6
C-H	CC(C)(C)c1cccc(N[CH]C(=O)O)c1 + [H] (hydrogen atom)	78.0
C-H	CC(C)(C)c1[c]c(NCC(=O)O)ccc1 + [H] (hydrogen atom)	111.3

**CC(C)(C)c1cccc(NCC2CC2)c1**

bond	radicals formed	bond dissociation enthalpy (kcal/mol)
C-C	[CH3] (methyl radical) + C[C](C)c1cccc(NCC2CC2)c1	76.0
C-C	C[C](C)C (tert-butyl radical) + [c]1cccc(NCC2CC2)c1	97.9
C-N	CC(C)(C)c1c[c]ccc1 + [NH]CC1CC1	100.5
C-N	CC(C)(C)c1cccc([NH])c1 + [CH2]C1CC1	70.5
C-C	[CH2]Nc1cccc(C(C)(C)C)c1 + [CH]1CC1	90.3
C-H	[CH2]C(C)(C)c1cccc(NCC2CC2)c1 + [H] (hydrogen atom)	102.2
C-H	CC(C)(C)c1[c]ccc(NCC2CC2)c1 + [H] (hydrogen atom)	112.3
C-H	CC(C)(C)c1c[c]cc(NCC2CC2)c1 + [H] (hydrogen atom)	112.0
C-H	CC(C)(C)c1cc[c]c(NCC2CC2)c1 + [H] (hydrogen atom)	112.9
N-H	CC(C)(C)c1cccc([N]CC2CC2)c1 + [H] (hydrogen atom)	88.2
C-H	CC(C)(C)c1cccc(N[CH]C2CC2)c1 + [H] (hydrogen atom)	90.4
C-H	CC(C)(C)c1cccc(NC[C]2CC2)c1 + [H] (hydrogen atom)	107.2
C-H	CC(C)(C)c1cccc(NCC2[CH]C2)c1 + [H] (hydrogen atom)	109.0
C-H	CC(C)(C)c1[c]c(NCC2CC2)ccc1 + [H] (hydrogen atom)	111.2

**CC(C)(C)c1cccc(NCCN)c1**

bond	radicals formed	bond dissociation enthalpy (kcal/mol)
C-C	[CH3] (methyl radical) + C[C](C)c1cccc(NCCN)c1	76.2
C-C	C[C](C)C (tert-butyl radical) + NCCNc1c[c]ccc1	97.7
C-N	CC(C)(C)c1c[c]ccc1 + [NH]CCN	100.8
C-N	CC(C)(C)c1cccc([NH])c1 + [CH2]CN	74.8
C-C	[CH2]Nc1cccc(C(C)(C)C)c1 + [CH2]N	75.3
C-N	[CH2]CNc1cccc(C(C)(C)C)c1 + [NH2] (amino radical)	87.7
C-H	[CH2]C(C)(C)c1cccc(NCCN)c1 + [H] (hydrogen atom)	102.2
C-H	CC(C)(C)c1[c]ccc(NCCN)c1 + [H] (hydrogen atom)	112.3
C-H	CC(C)(C)c1c[c]cc(NCCN)c1 + [H] (hydrogen atom)	111.9
C-H	CC(C)(C)c1cc[c]c(NCCN)c1 + [H] (hydrogen atom)	113.5
N-H	CC(C)(C)c1cccc([N]CCN)c1 + [H] (hydrogen atom)	89.4
C-H	CC(C)(C)c1cccc(N[CH]CN)c1 + [H] (hydrogen atom)	90.0
C-H	CC(C)(C)c1cccc(NC[CH]N)c1 + [H] (hydrogen atom)	92.8
N-H	CC(C)(C)c1cccc(NCC[NH])c1 + [H] (hydrogen atom)	100.3
C-H	CC(C)(C)c1[c]c(NCCN)ccc1 + [H] (hydrogen atom)	111.2